# Geometry (computed, isolated molecules, Å, at the energy minimum)

## CP(C)C(=O)CC(=O)C(C)(C)C, C9H17O2P

Rotational constants (GHz): 1.405, 0.517, 0.460

29
CP(C)C(=O)CC(=O)C(C)(C)C C9H17O2P
H -1.9861 -0.0347 -3.2553
H -1.9172 1.7283 -3.1603
H 0.2313 1.9558 -0.1240
C -0.6587 1.9522 -0.7529
H -1.2235 -2.0187 1.8961
H 1.4769 0.7809 -1.9761
H -2.8382 0.8054 -1.9605
C 0.5649 0.7488 -2.5715
C 1.2130 -0.4549 0.7380
H 2.3331 -1.0989 3.3599
C 1.7421 -0.1888 3.4526
H -0.6529 2.8657 -1.3484
H -1.5378 1.9597 -0.1100
H -0.8467 -1.8664 3.6123
P 0.2987 -0.1845 2.3280
C -0.7773 -0.5041 -0.8142
H 2.3704 0.6660 3.2140
O -1.8450 -0.9111 -0.4086
C 0.5043 -1.2095 -0.3824
H 0.6027 -0.1263 -3.2219
C -1.9383 0.8121 -2.5701
H 0.2104 -2.1930 -0.0198
H 0.3209 -2.6469 2.5318
H 1.3887 -0.0872 4.4775
C -0.6880 0.7414 -1.6980
H 0.5494 1.6337 -3.2082
C -0.4194 -1.8506 2.6105
H 1.2106 -1.3060 -1.2021
O 2.3116 0.0319 0.5637

## CC(C)[C@H](CO)C(=O)NCC(F)(F)F, C8H14F3NO2

Rotational constants (GHz): 1.278, 0.351, 0.310

28
CC(C)[C@H](CO)C(=O)NCC(F)(F)F C8H14F3NO2
H 2.7012 -2.6857 -0.0076
H 1.7482 2.1923 -0.9863
C 1.2811 -1.0760 0.1705
H 0.6312 0.0454 -1.5515
C -2.5733 1.5422 0.1790
H -1.4929 0.5116 -1.3204
H 1.9627 1.6473 1.3082
C 2.5148 -1.7110 -0.4572
O -0.0590 1.4186 1.3246
C -0.2100 0.9264 0.2147
H 1.5014 -0.8480 1.2144
O 2.6886 1.4486 0.7031
H 0.3455 -2.9726 0.6182
C -3.5420 0.4633 0.6053
F -4.6367 1.0016 1.1443
F -3.9299 -0.2770 -0.4454
N -1.4033 0.9844 -0.4393
H -2.2583 2.0905 1.0630
H 3.4023 -1.1000 -0.3089
F -3.0078 -0.3689 1.4977
H -3.1006 2.2101 -0.4992
C 0.9299 0.2544 -0.5178
C 0.0989 -2.0381 0.1163
H -0.1552 -2.2766 -0.9196
C 2.1004 1.2458 -0.5600
H 2.3708 -1.8633 -1.5295
H 2.8801 0.8627 -1.2152
H -0.7881 -1.6282 0.5985

## C(=N/[C@H]1CC[C@H]2CCC[C@@H]3SCC[C@]213)/n1ncnn1, C13H19N5S

Rotational constants (GHz): 0.567, 0.286, 0.276

38
C(=N/[C@H]1CC[C@H]2CCC[C@@H]3SCC[C@]213)/n1ncnn1 C13H19N5S
N -2.8223 -0.7014 -1.4585
H -1.9947 2.1143 1.3796
C 0.1676 1.8093 1.1859
H 0.1124 2.7035 0.5678
C 2.1871 1.4579 -0.9957
C 1.8950 0.2558 -0.1156
H 2.7121 -2.4840 0.5796
H 2.7758 0.2628 1.8644
H 2.3865 2.3527 -0.4049
C -0.1864 0.6592 -1.0212
C 0.6758 -1.8965 1.0547
H 0.4583 2.5943 -1.7665
C 2.2174 -1.7741 1.2437
H 1.7673 -0.5677 -0.8318
C 0.1088 -0.5375 1.3991
C 0.8398 1.5750 -1.7606
H -0.2132 -0.3269 -1.4777
N -4.0820 -1.1066 -1.6184
H 0.4122 -2.1819 0.0359
C -2.5701 0.6928 -1.2502
H 0.9402 1.2594 -2.7981
H 3.0312 1.3023 -1.6658
C -3.9267 -2.4114 -1.7221
H 0.9485 1.9602 1.9332
C -1.1994 1.5809 1.8915
N -1.4884 1.2978 -1.0517
C 2.7742 -0.3489 0.9595
C 0.4674 0.5391 0.3792
H 0.6494 -0.2404 2.3042
N -1.9432 -1.7013 -1.4574
H -4.7418 -3.0957 -1.8643
H -3.5163 1.2189 -1.2689
H 2.4729 -2.0653 2.2631
N -2.6317 -2.7948 -1.6298
H 3.8107 -0.4218 0.6283
H -1.1661 1.9066 2.9282
S -1.6140 -0.2167 1.8464
H 0.2854 -2.6699 1.7150

## C(=N/[C@H]1CC[C@@H]2CCC[C@@H]3SCC[C@]213)/n1ncnn1, C13H19N5S

Rotational constants (GHz): 0.524, 0.277, 0.249

38
C(=N/[C@H]1CC[C@@H]2CCC[C@@H]3SCC[C@]213)/n1ncnn1 C13H19N5S
C 0.9685 1.6250 -1.7809
N 2.3910 -1.5093 1.4200
H 0.5243 3.4979 0.3093
H -2.0801 -2.1794 -1.6944
C -2.5195 -1.2164 -1.4555
H -0.9364 -0.3988 -2.6991
H -1.6900 3.0673 1.2868
H -2.2194 0.7512 -2.3174
C -0.8604 2.4076 1.5575
C -0.8479 0.4787 -0.6958
C 0.4166 -0.3616 -0.4093
H -0.4520 2.7828 2.4965
H -0.6316 0.3236 2.1287
N 3.1326 -1.8896 2.4231
C -1.4067 0.9907 1.7453
N 0.2645 -1.7682 -0.7316
H 1.0968 1.9279 0.8161
H 1.7158 2.4137 -1.6951
N 2.0785 -3.7001 1.6688
H 0.7089 -0.2348 0.6292
C -0.2396 1.8792 -0.8796
C 0.2091 2.4648 0.4691
C -1.6078 -0.0575 -1.9118
S -2.6862 -1.1226 0.3657
H 0.6578 1.5798 -2.8245
H 1.6812 -0.4051 -2.1723
H 0.7094 -3.7324 -0.3796
H 3.4040 -3.8245 3.3066
C -1.9121 0.5123 0.4000
H -0.9698 2.5512 -1.3387
C 0.8548 -2.6916 -0.1211
H -3.5048 -1.1467 -1.9101
N 1.7619 -2.6010 0.9869
H 2.4430 0.3305 -0.7724
H -2.2175 0.9896 2.4747
C 1.5069 0.2543 -1.3229
C 2.9264 -3.2205 2.5582
H -2.6701 1.2321 0.0696

## C(=N\[C@H]1CC[C@H]2CCC[C@H]3SCC[C@@]231)/n1ncnn1, C13H19N5S

Rotational constants (GHz): 0.763, 0.219, 0.192

38
C(=N\[C@H]1CC[C@H]2CCC[C@H]3SCC[C@@]231)/n1ncnn1 C13H19N5S
H 0.1183 2.5063 -0.3765
C -0.6331 -0.3926 0.9716
S 2.0770 1.1274 -0.3207
N -0.6578 0.9735 1.4495
H 1.6717 -3.2790 -1.4610
C -0.4084 0.6234 -1.3364
H -0.0753 -1.0415 1.6611
N 0.7372 2.7976 4.1108
C -0.1635 -2.4241 -2.1737
H -0.2459 5.6121 3.0938
N 0.6645 4.0847 4.2942
H -0.5088 -1.7540 -2.9651
C -0.5981 -1.9177 -0.8143
C -0.0035 -0.5507 -0.4319
H 0.8043 2.3146 -1.9999
C 0.0140 1.2283 2.4775
C 2.0050 -1.1804 -1.8361
H 1.7855 -0.4592 -2.6270
C 1.3615 -2.5208 -2.1863
C -2.0801 -1.7568 -0.5029
H -0.3456 0.3219 -2.3809
C -0.0238 4.5705 3.2327
N 0.0998 2.5498 2.9693
H 3.0913 -1.2698 -1.8020
H -2.7568 -0.0675 0.7302
H -0.1928 -2.6260 -0.0773
H -2.3766 -1.5046 1.6603
C -2.0795 -0.9174 0.7929
C 1.5226 -0.5943 -0.5010
H -2.5782 -1.2222 -1.3131
H 1.7208 -2.8517 -3.1614
H 0.5973 0.5397 3.0845
C 0.5502 1.7977 -1.0776
N -0.3927 3.6321 2.3796
H -0.6101 -3.4009 -2.3690
H -2.5855 -2.7139 -0.3825
H 1.9283 -1.1729 0.3331
H -1.4335 0.9384 -1.1447

## C=C[C@H](S/C=C\[N+](=O)[O-])c1ccc(C)cc1, C12H13NO2S

Rotational constants (GHz): 0.960, 0.214, 0.187

29
C=C[C@H](S/C=C\[N+](=O)[O-])c1ccc(C)cc1 C12H13NO2S
H -1.0462 0.7716 2.1156
C -2.1792 -1.3366 -1.2706
H 0.1353 -3.7733 -1.5885
C 0.6212 0.1906 0.8027
H -3.1876 -1.0857 -1.5732
H 2.8568 4.3874 1.5379
C -0.0203 0.4225 2.1316
C -0.3196 -2.8407 -1.2809
H 1.4096 -2.2056 -0.1837
H -2.1196 -4.5194 -2.3710
O 1.3242 4.1726 -1.2613
H -1.9200 0.4840 -0.1739
N 2.0285 4.6606 -0.3789
O 2.5559 5.7659 -0.4331
C -1.4645 -0.4506 -0.4751
H -2.1600 -3.2869 -3.6257
H -3.4563 -3.3686 -2.4387
C -0.1639 -0.7533 -0.0733
C 0.6070 0.2277 3.2915
H 1.9579 2.1563 1.8931
S 0.7777 1.7598 -0.1533
C 0.4009 -1.9564 -0.4869
C 1.7454 2.6531 0.9545
H 1.6264 -0.2078 0.9435
H 0.1110 0.4024 4.2347
C -2.3829 -3.4834 -2.5764
H 1.6294 -0.1272 3.3230
C 2.2522 3.8849 0.8038
C -1.6192 -2.5439 -1.6874